Heats of reaction, computed (isolated molecules, 298.15 K, ±0.6 kcal/mol)

reaction: type, reaction enthalpy (kcal/mol), Gibbs energy of reaction (kcal/mol)
- CC1NCC([N+](=O)[O-])O1 + ClCl (chlorine) -> CC1(Cl)NCC([N+](=O)[O-])O1 + Cl (hydrogen chloride): chlorination of a saturated carbon, -31.9, -31.1
- CC1NCC([N+](=O)[O-])O1 + 3 [H][H] (hydrogen) -> CC1NCC(N)O1 + 2 O (water): reduction of the nitro group with hydrogen, -106.1, -103.0
- CC1NCCC1C=O + NO (hydroxylamine) -> CC1NCCC1C=NO + O (water): oxime formation, -13.5, -12.1
- CC1NCCC1C=O + CO (methanol) -> COC(O)C1CCNC1C: addition of methanol to the carbonyl group, -11.7, 1.4